Calculated geometry (gas phase, Å, at the energy minimum):

**COCCC(=O)/C=C(\O)C(N)=O, C7H11NO4**

Rotational constants (GHz): 3.212, 0.312, 0.286

23
COCCC(=O)/C=C(\O)C(N)=O C7H11NO4
C -3.5634 0.0099 3.0418
O -2.6460 0.7114 2.2349
C -1.7997 -0.1718 1.5345
C -0.8600 0.6686 0.7035
C 0.1146 -0.1493 -0.0949
O 0.1052 -1.3852 -0.0314
C 1.0638 0.5552 -0.9376
C 1.9624 -0.1388 -1.6712
O 2.0489 -1.4679 -1.6842
C 2.9576 0.5743 -2.5485
N 3.7944 -0.2537 -3.2071
O 2.9763 1.7865 -2.6291
H -4.1782 0.7462 3.5506
H -3.0455 -0.6037 3.7848
H -4.2036 -0.6395 2.4373
H -2.3856 -0.8399 0.8944
H -1.2374 -0.8009 2.2325
H -1.4257 1.3022 0.0166
H -0.2958 1.3500 1.3446
H 1.0751 1.6317 -0.9950
H 1.3398 -1.7837 -1.0659
H 4.4852 0.1454 -3.8139
H 3.7176 -1.2471 -3.0966

**COCCC(=O)/C=C(/O)CCO, C8H14O4**

Rotational constants (GHz): 3.233, 0.287, 0.269

26
COCCC(=O)/C=C(/O)CCO C8H14O4
C -1.1941 -1.6547 -4.7321
O -1.4618 -0.7014 -3.7321
C -0.7312 -0.9767 -2.5552
C -1.0558 0.0991 -1.5485
C -0.3238 -0.0903 -0.2369
O 0.4223 -1.0480 -0.0816
C -0.5956 0.9444 0.7628
C -0.0850 1.0088 2.0099
O -0.4621 2.0410 2.7906
C 0.8537 0.0192 2.6319
C 2.0632 0.6700 3.2739
O 1.6083 1.4245 4.4069
H -1.4732 -2.6609 -4.4047
H -0.1328 -1.6584 -4.9992
H -1.7818 -1.3868 -5.6052
H 0.3429 -0.9923 -2.7670
H -0.9972 -1.9628 -2.1611
H -2.1303 0.1157 -1.3501
H -0.8082 1.0824 -1.9545
H -1.2750 1.7357 0.4741
H 0.0769 2.0265 3.5970
H 1.1675 -0.6903 1.8723
H 0.3117 -0.5305 3.4065
H 2.5678 1.3265 2.5621
H 2.7628 -0.0995 3.6004
H 2.3308 1.9588 4.7400

**COCCC(=O)/C=C(\O)c1ccc([N+](=O)[O-])cc1, C12H13NO5**

Rotational constants (GHz): 1.091, 0.143, 0.133

31
COCCC(=O)/C=C(\O)c1ccc([N+](=O)[O-])cc1 C12H13NO5
C 4.4429 -1.8591 1.3107
O 3.0917 -1.5535 1.5704
C 2.9406 -0.8794 2.7998
C 1.4807 -0.5013 2.9329
C 1.1009 0.4931 1.8614
O 1.7207 1.5654 1.7951
C 0.0306 0.1751 0.9495
C -0.3244 1.0563 -0.0309
O 0.2748 2.2301 -0.1675
C -1.4020 0.8134 -1.0086
C -1.8735 -0.4769 -1.2650
C -2.8925 -0.6850 -2.1804
C -3.4317 0.4147 -2.8310
N -4.5129 0.2003 -3.8021
O -5.0001 1.1871 -4.3324
O -4.8576 -0.9519 -4.0184
C -2.9814 1.7052 -2.6058
C -1.9552 1.8984 -1.6928
H 4.8562 -2.5071 2.0894
H 5.0465 -0.9491 1.2533
H 4.4814 -2.3766 0.3571
H 3.5581 0.0245 2.8173
H 3.2472 -1.5267 3.6288
H 0.8596 -1.3933 2.8755
H 1.3204 -0.0237 3.9006
H -0.4881 -0.7625 1.0526
H 0.9673 2.2624 0.5500
H -1.4289 -1.3265 -0.7689
H -3.2650 -1.6725 -2.4009
H -3.4291 2.5286 -3.1389
H -1.5772 2.8906 -1.5008

**COCCC(=O)/C=C(\O)c1ccncc1, C11H13NO3**

Rotational constants (GHz): 1.298, 0.249, 0.238

28
COCCC(=O)/C=C(\O)c1ccncc1 C11H13NO3
C -0.8854 2.3152 3.6273
O -1.1788 1.7741 2.3597
C -2.3486 0.9876 2.3894
C -2.5259 0.3839 1.0123
C -1.3982 -0.5742 0.7108
O -1.2330 -1.5534 1.4541
C -0.5451 -0.3267 -0.4240
C 0.4840 -1.1752 -0.7122
O 0.7400 -2.2453 0.0256
C 1.4195 -0.9813 -1.8360
C 2.6361 -1.6585 -1.8525
C 3.5066 -1.4446 -2.9139
N 3.2468 -0.6297 -3.9386
C 2.0708 0.0044 -3.9186
C 1.1340 -0.1334 -2.9045
H -0.7273 1.5237 4.3652
H 0.0237 2.9000 3.5277
H -1.6950 2.9640 3.9754
H -3.2156 1.6047 2.6510
H -2.2531 0.1897 3.1330
H -2.5779 1.1746 0.2660
H -3.4573 -0.1835 0.9888
H -0.6988 0.5589 -1.0166
H 0.0583 -2.2393 0.7523
H 2.8964 -2.3330 -1.0515
H 4.4601 -1.9552 -2.9440
H 1.8667 0.6532 -4.7601
H 0.1969 0.3995 -2.9661